**Conformers, computed (gas phase, atoms numbered as in the SMILES, hydrogens last, ±0.4 kJ/mol)**

**CS(=O)(=O)[C@H]1CCC[C@H]1/C=C\C1CCCCC1**

conformer	shape	relative energy (kJ/mol)
1	C1-S2-C5-C6 -169°; C8-C9-C10-C11 -112°; C10-C11-C12-C13 107°; C11 on C12 equatorial	0.0
2	C1-S2-C5-C6 162°; C8-C9-C10-C11 -131°; C10-C11-C12-C13 -76°; C11 on C12 axial	3.9
3	C1-S2-C5-C6 -61°; C8-C9-C10-C11 -114°; C10-C11-C12-C13 -66°; C11 on C12 equatorial	13.6
4	C1-S2-C5-C6 66°; C8-C9-C10-C11 -136°; C10-C11-C12-C13 116°; C11 on C12 axial	14.2

**CS(=O)(=O)[C@H]1CCC[C@@H]1/C=C/C1CCCCC1**

conformer	shape	relative energy (kJ/mol)
1	C1-S2-C5-C6 70°; C8-C9-C10-C11 8°; C10-C11-C12-C13 125°; C11 on C12 equatorial	0.0
2	C1-S2-C5-C6 -177°; C8-C9-C10-C11 -119°; C10-C11-C12-C13 -117°; C11 on C12 equatorial	0.6
3	C1-S2-C5-C6 70°; C8-C9-C10-C11 5°; C10-C11-C12-C13 -3°; C11 on C12 equatorial	1.5
4	C1-S2-C5-C6 -178°; C8-C9-C10-C11 8°; C10-C11-C12-C13 119°; C11 on C12 equatorial	2.3

**CS(=O)(=O)[C@H]1CCC[C@@H]1/C=C\C1CCCCC1**

conformer	shape	relative energy (kJ/mol)
1	C1-S2-C5-C6 62°; C8-C9-C10-C11 151°; C10-C11-C12-C13 107°; C11 on C12 equatorial	0.0
2	C1-S2-C5-C6 -55°; C8-C9-C10-C11 127°; C10-C11-C12-C13 -107°; C11 on C12 axial	12.9
3	C1-S2-C5-C6 76°; C8-C9-C10-C11 138°; C10-C11-C12-C13 -68°; C11 on C12 equatorial	17.1
4	C1-S2-C5-C6 -65°; C8-C9-C10-C11 -91°; C10-C11-C12-C13 129°; C11 on C12 equatorial	20.7